Calculated enthalpies of isomers (gas phase, 298.15 K, machine-learned potential, ±0.009 eV):

C9H11FN2:

{"isomer": "Nc1ccc(C/N=C\\CF)cc1", "relative_enthalpy_ev": 0.131}
{"isomer": "Nc1ccc(C/N=C/CF)cc1", "relative_enthalpy_ev": 0.000}

C2H4Br2:

{"isomer": "CC(Br)Br", "relative_enthalpy_ev": 0.076}
{"isomer": "BrCCBr", "relative_enthalpy_ev": 0.000}

C6H8O3S:

{"isomer": "CC(=O)[C@H]1C(=O)OC[C@@H]1S", "relative_enthalpy_ev": 0.000}
{"isomer": "CC(=O)[C@H]1C(=O)OC[C@H]1S", "relative_enthalpy_ev": 0.037}

C7H7ClO2:

{"isomer": "CC#C/C(O)=C/C(=O)CCl", "relative_enthalpy_ev": 0.000}
{"isomer": "CC#C/C(O)=C\\C(=O)CCl", "relative_enthalpy_ev": 0.395}